Interaction energies, computed (isolated molecules, molecules kept rigid in the shapes that they have in contact, zero with the same shapes far apart, machine-learned potential, ±0.1 kcal/mol):

**[F-] and c1ccc2ccccc2c1, F···H**

| distance (Å) | energy (kcal/mol) |
| --- | --- |
| 1.47 | -17.4 |
| 1.67 | -21.7 |
| 1.87 | -22.8 |
| 2.07 | -22.2 |
| 2.27 | -20.7 |
| 2.57 | -18.0 |
| 2.87 | -15.2 |
| 3.37 | -11.0 |
| 3.87 | -7.9 |
| 4.87 | -4.3 |
| 5.87 | -2.4 |
| 7.87 | -0.8 |

**C=C/C=N/C=C and CCl, C···Cl**

| distance (Å) | energy (kcal/mol) |
| --- | --- |
| 3.07 | -2.0 |
| 3.27 | -3.5 |
| 3.47 | -3.9 |
| 3.67 | -3.7 |
| 3.87 | -3.3 |
| 4.17 | -2.6 |
| 4.47 | -2.0 |
| 4.97 | -1.3 |
| 5.47 | -0.8 |
| 6.47 | -0.4 |
| 7.47 | -0.2 |
| 9.47 | -0.1 |

**CC(C)CBS and c1cnc[nH]1, S···N**

| distance (Å) | energy (kcal/mol) |
| --- | --- |
| 3.04 | -2.8 |
| 3.24 | -4.4 |
| 3.44 | -4.7 |
| 3.64 | -4.5 |
| 3.84 | -4.1 |
| 4.14 | -3.3 |
| 4.44 | -2.6 |
| 4.94 | -1.6 |
| 5.44 | -1.1 |
| 6.44 | -0.5 |
| 7.44 | -0.2 |
| 9.44 | -0.1 |

**C/C=C/COC and CC(N)=O, O···H**

| distance (Å) | energy (kcal/mol) |
| --- | --- |
| 1.59 | -3.0 |
| 1.79 | -6.4 |
| 1.99 | -7.2 |
| 2.19 | -6.8 |
| 2.39 | -6.0 |
| 2.69 | -4.7 |
| 2.99 | -3.5 |
| 3.49 | -2.3 |
| 3.99 | -1.5 |
| 4.99 | -0.7 |
| 5.99 | -0.4 |
| 7.99 | -0.1 |

**c1ccoc1 and CCl, C···Cl**

| distance (Å) | energy (kcal/mol) |
| --- | --- |
| 3.19 | -1.1 |
| 3.39 | -2.6 |
| 3.59 | -2.9 |
| 3.79 | -2.7 |
| 3.99 | -2.4 |
| 4.29 | -1.8 |
| 4.59 | -1.3 |
| 5.09 | -0.8 |
| 5.59 | -0.5 |
| 6.59 | -0.2 |
| 7.59 | -0.1 |
| 9.59 | 0.0 |

**C#CC[S@@](C)=O and F, O···H**

| distance (Å) | energy (kcal/mol) |
| --- | --- |
| 1.21 | -2.1 |
| 1.41 | -12.3 |
| 1.61 | -14.3 |
| 1.81 | -13.3 |
| 2.01 | -11.3 |
| 2.31 | -8.3 |
| 2.61 | -5.9 |
| 3.11 | -3.2 |
| 3.61 | -1.8 |
| 4.61 | -0.6 |
| 5.61 | -0.3 |
| 7.61 | -0.1 |